**Effects of one substituent, computed (gas phase, 298.15 K, from a machine-learned potential, ±2 kJ/mol)**

**Bond dissociation enthalpy**

substituent	molecule	product	bond dissociation enthalpy (kJ/mol)
formyl	N#Cc1ccc(CC(=O)CC=O)cc1	N#Cc1ccc(C[C]=O)cc1 + [CH2]C=O	319.4
bromo	N#Cc1ccc(CC(=O)CBr)cc1	N#Cc1ccc(C[C]=O)cc1 + [CH2]Br	343.6
hydroxy	N#Cc1ccc(CC(=O)CO)cc1	N#Cc1ccc(C[C]=O)cc1 + [CH2]O	345.6
chloromethyl	N#Cc1ccc(CC(=O)CCCl)cc1	N#Cc1ccc(C[C]=O)cc1 + [CH2]CCl	350.7
H	CC(=O)Cc1ccc(C#N)cc1	[CH3] + N#Cc1ccc(C[C]=O)cc1	355.9
propargyl	C#CCCC(=O)Cc1ccc(C#N)cc1	C#CC[CH2] + N#Cc1ccc(C[C]=O)cc1	358.0

**Deprotonation enthalpy**

substituent	molecule	product	deprotonation enthalpy (kJ/mol)
bromo	O=C(NCBr)NCCO	O=C([N-]CCO)NCBr	1423.2
cyano	N#CCNC(=O)NCCO	N#CCNC(=O)[N-]CCO	1431.0
trifluoromethyl	O=C(NCCO)NCC(F)(F)F	O=C([N-]CCO)NCC(F)(F)F	1439.3
acetamido	CC(=O)NCNC(=O)NCCO	CC(=O)NCNC(=O)[N-]CCO	1440.6
fluoro	O=C(NCF)NCCO	O=C([N-]CCO)NCF	1446.6
hydroxy	O=C(NCO)NCCO	O=C([N-]CCO)NCO	1447.5
mercapto	O=C(NCS)NCCO	O=C([N-]CCO)NCS	1447.9
acetoxy	CC(=O)OCNC(=O)NCCO	CC(=O)OCNC(=O)[N-]CCO	1453.4
ethynyl	C#CCNC(=O)NCCO	C#CCNC(=O)[N-]CCO	1453.5
phenyl	O=C(NCCO)NCc1ccccc1	O=C([N-]CCO)NCc1ccccc1	1456.1
isopropyl	CC(C)CNC(=O)NCCO	CC(C)CNC(=O)[N-]CCO	1463.8
ethyl	CCCNC(=O)NCCO	CCCNC(=O)[N-]CCO	1468.5

substituent	molecule	product	deprotonation enthalpy (kJ/mol)
nitro	O=[N+]([O-])CCCCS	O=[N+]([O-])[CH-]CCCS	1469.4
methylsulfonyl	CS(=O)(=O)CCCCS	CS(=O)(=O)[CH-]CCCS	1514.4
carbamoyl	NC(=O)CCCCS	NC(=O)[CH-]CCCS	1522.3
carboxy	O=C(O)CCCCS	O=C(O)[CH-]CCCS	1525.0
methoxycarbonyl	COC(=O)CCCCS	COC(=O)[CH-]CCCS	1530.3
cyano	N#CCCCCS	N#C[CH-]CCCS	1546.9